Reaction enthalpies from bond strengths (computed, isolated molecules, 298.15 K, bond dissociation enthalpies in kJ/mol, from a machine-learned potential, ±2 kJ/mol):

O=[N+]([O-])c1nnsn1 + S → Sc1nnsn1 + O=[NH+][O-]; broken C-N in O=[N+]([O-])c1nnsn1 267.8, S-H in S 380.5; formed C-S in Sc1nnsn1 386.3, N-H in O=[NH+][O-] 294.5; ΔH 648.3 - 680.8 = -32.5 kJ/mol

O=[N+]([O-])c1nsc(F)n1 + Cl → O=[N+]([O-])c1nsc(Cl)n1 + F; broken C-F in O=[N+]([O-])c1nsc(F)n1 518.3, Cl-H in Cl 431.1; formed C-Cl in O=[N+]([O-])c1nsc(Cl)n1 394.8, F-H in F 570.3; ΔH 949.4 - 965.1 = -15.7 kJ/mol